## Bonds broken and formed (calculated, gas phase, 298.15 K, bond dissociation enthalpies in kcal/mol, ±0.5 kcal/mol)

FCCCCCBr + methane, C -> CC(Br)CCCCF + hydrogen, [H][H]: ΔH 9.9 kcal/mol
  broken: C-H in FCCCCCBr 98.5, C-H in methane, C 104.7
  formed: C-C in CC(Br)CCCCF 89.2, H-H in hydrogen, [H][H] 104.1

FCCCCCS + water, O -> OCCCCF + methanethiol, CS: ΔH 12.5 kcal/mol
  broken: C-C in FCCCCCS 83.2, O-H in water, O 118.6
  formed: C-O in OCCCCF 94.5, C-H in methanethiol, CS 94.8